Tautomers, computed (gas phase, 298.15 K, ±0.3 to 0.8 kcal/mol)

tautomer A: tautomer B | ΔH (A to B) (kcal/mol) | ΔG (A to B) (kcal/mol)
- CN(C)c1nccnc1C(=N)O: CN(C)c1nccnc1C(N)=O | -12.4 | -12.7
- C=Cc1cccc2ccc(C(=N)O)cc12: C=Cc1cccc2ccc(C(N)=O)cc12 | -11.2 | -11.5
- OC(=CC1=NNON1)C1=Nc2onnc2OCC1: O=C(Cc1nnon1)C1CCOc2nnoc2N1 | -35.1 | -35.4
- OC(=CC1=NNON1)C1=CCOC2=NNOC2=N1: O=C(Cc1nnon1)C1CCOc2nnoc2N1 | -52.6 | -53.0
- O=C(C=C1N=NON1)C1CCOC2=NNOC2=N1: O=C(Cc1nnon1)C1CCOc2nnoc2N1 | -33.3 | -34.0
- O=C(CC1=NNON1)C1=CCOc2nnoc2N1: O=C(Cc1nnon1)C1CCOc2nnoc2N1 | -37.2 | -36.5
- C=C(O)Oc1ccc([N+](=O)[O-])cc1: CC(=O)Oc1ccc([N+](=O)[O-])cc1 | -24.8 | -25.2
- NC1CCC(=CO)NCCC1Cl: NC1CCC(C=O)NCCC1Cl | -5.3 | -4.3
- C=C(O)OC1CCC(NC(C)=O)CC1: CC(=O)NC1CCC(OC(C)=O)CC1 | -27.5 | -28.5
- CC(=O)OC1CCC(N=C(C)O)CC1: CC(=O)NC1CCC(OC(C)=O)CC1 | -13.2 | -14.0
- C=C(O)NC1CCC(OC(=C)O)CC1: CC(=O)NC1CCC(OC(C)=O)CC1 | -53.3 | -55.2
- C=C(O)NC1CCC(OC(C)=O)CC1: CC(=O)NC1CCC(OC(C)=O)CC1 | -25.7 | -26.7
- O=CCOC(O)=NCCO: O=CCOC(=O)NCCO | -18.5 | -18.8
- O=C(NCCO)OC=CO: O=CCOC(=O)NCCO | -7.2 | -7.3
- OC=COC(O)=NCCO: O=CCOC(=O)NCCO | -24.7 | -25.5
- O=S(=O)(O)C=CO: O=CCS(=O)(=O)O | -3.2 | -3.0
- COC(O)=C1CCN(CN)C1: COC(=O)C1CCN(CN)C1 | -27.5 | -26.8
- CN(C)COC(O)=C(N)CN: CN(C)COC(=O)C(N)CN | -23.1 | -23.5
- CN(C)COC(O)C(=N)CN: CN(C)COC(=O)C(N)CN | -19.6 | -20.4
- CN(C)COC(O)C(N)=CN: CN(C)COC(=O)C(N)CN | -19.7 | -19.6
- CN(C)COC(O)C(N)C=N: CN(C)COC(=O)C(N)CN | -19.9 | -21.2
- CC(C)(C)CC=CC(O)=CCl: CC(C)(C)CC=CC(=O)CCl | -7.7 | -8.2
- CC(C)(C)C=CC=C(O)CCl: CC(C)(C)CC=CC(=O)CCl | -5.6 | -5.7
- CC(C)(C)C=CCC(=O)CCl: CC(C)(C)CC=CC(=O)CCl | -1.9 | -1.7
- CC(C)(C)C=CCC(O)=CCl: CC(C)(C)CC=CC(=O)CCl | -8.1 | -8.3
- C=C(O)NC#[N+][O-]: CC(=O)NC#[N+][O-] | -22.0 | -21.8